## Deprotonation enthalpies of ClCC1CCN1 (calculated, gas phase, 298.15 K, ±1.8 kJ/mol)

ion formed: atom; deprotonation enthalpy (kJ/mol)
ClCC1CC[N-]1: N; 1603.8